## Bond strengths (computed, gas phase, 298.15 K, some bonds left out, ±2 kJ/mol)

### NCC1CCCC(S)C1

bond,radicals formed,bond dissociation enthalpy (kJ/mol)
C-S,NCC1C[CH]CCC1 + sulfanyl radical ([SH]),314.1
C-C,[CH2]N + SC1C[CH]CCC1,340.6
C-N,amino radical ([NH2]) + [CH2]C1CCCC(S)C1,357.8
S-H,NCC1CCCC([S])C1 + hydrogen atom ([H]),367.2
C-H,N[CH]C1CCCC(S)C1 + hydrogen atom ([H]),385.6
C-H,NCC1CCC[C](S)C1 + hydrogen atom ([H]),390.4
C-H,NC[C]1CCCC(S)C1 + hydrogen atom ([H]),407.8
C-H,NCC1CC[CH]C(S)C1 + hydrogen atom ([H]),412.7
C-H,NCC1C[CH]CC(S)C1 + hydrogen atom ([H]),413.7
N-H,[NH]CC1CCCC(S)C1 + hydrogen atom ([H]),415.5
C-H,NCC1[CH]CCC(S)C1 + hydrogen atom ([H]),415.6
C-H,NCC1[CH]C(S)CCC1 + hydrogen atom ([H]),417.4

### NCC1CCCC([N+](=O)[O-])C1

bond,radicals formed,bond dissociation enthalpy (kJ/mol)
C-N,NCC1C[CH]CCC1 + O=[N+][O-],265.6
C-C,[CH2]N + O=[N+]([O-])C1C[CH]CCC1,342.4
C-N,amino radical ([NH2]) + [CH2]C1CCCC([N+](=O)[O-])C1,359.8
C-H,N[CH]C1CCCC([N+](=O)[O-])C1 + hydrogen atom ([H]),385.8
C-H,NCC1CCC[C]([N+](=O)[O-])C1 + hydrogen atom ([H]),395.6
C-H,NC[C]1CCCC([N+](=O)[O-])C1 + hydrogen atom ([H]),408.6
C-H,NCC1C[CH]CC([N+](=O)[O-])C1 + hydrogen atom ([H]),414.7
N-H,[NH]CC1CCCC([N+](=O)[O-])C1 + hydrogen atom ([H]),416.0
C-H,NCC1[CH]CCC([N+](=O)[O-])C1 + hydrogen atom ([H]),416.9
C-H,NCC1[CH]C([N+](=O)[O-])CCC1 + hydrogen atom ([H]),421.7

### O=C(O)C1CCCC(Br)C1

bond,radicals formed,bond dissociation enthalpy (kJ/mol)
C-Br,O=C(O)C1C[CH]CCC1 + bromine atom ([Br]),301.1
C-H,O=C(O)[C]1CCCC(Br)C1 + hydrogen atom ([H]),382.6
C-C,O=[C]O + BrC1C[CH]CCC1,383.2
C-H,O=C(O)C1[CH]C(Br)CCC1 + hydrogen atom ([H]),406.4
C-H,O=C(O)C1CCC[C](Br)C1 + hydrogen atom ([H]),409.3
C-H,O=C(O)C1C[CH]CC(Br)C1 + hydrogen atom ([H]),416.9
C-H,O=C(O)C1[CH]CCC(Br)C1 + hydrogen atom ([H]),417.1
C-O,O=[C]C1CCCC(Br)C1 + hydroxyl radical ([OH]),458.9
O-H,[O]C(=O)C1CCCC(Br)C1 + hydrogen atom ([H]),459.3